Bond dissociation enthalpy by substituent, calculated (isolated molecules, 298.15 K, machine-learned potential, ±2 kJ/mol)

substituent: molecule; product; bond dissociation enthalpy (kJ/mol)
- hydroxymethyl: CN(C)CCCCO; CN(C)C[CH]CCO + [H]; 408.2
- carboxy: CN(C)CCCC(=O)O; CN(C)C[CH]CC(=O)O + [H]; 408.7
- phenyl: CN(C)CCCc1ccccc1; CN(C)C[CH]Cc1ccccc1 + [H]; 414.0
- acetyl: CC(=O)CCCN(C)C; CC(=O)C[CH]CN(C)C + [H]; 416.6
- cyano: CN(C)CCCC#N; CN(C)C[CH]CC#N + [H]; 420.0

- amino: COC(N)(C#N)CN; COC(N)(C#N)[CH]N + [H]; 389.3
- carboxy: COC(N)(C#N)CC(=O)O; COC(N)(C#N)[CH]C(=O)O + [H]; 416.2
- isopropyl: COC(N)(C#N)CC(C)C; COC(N)(C#N)[CH]C(C)C + [H]; 416.8
- fluoromethyl: COC(N)(C#N)CCF; COC(N)(C#N)[CH]CF + [H]; 428.8
- H: COC(C)(N)C#N; [CH2]C(N)(C#N)OC + [H]; 438.9

- cyclopropyl: CC(C)(C)CC(=O)Nc1cccc(C2CC2)c1; CC(C)(C)[CH]C(=O)Nc1cccc(C2CC2)c1 + [H]; 395.2
- methyl: Cc1cccc(NC(=O)CC(C)(C)C)c1; Cc1cccc(NC(=O)[CH]C(C)(C)C)c1 + [H]; 395.6
- chloro: CC(C)(C)CC(=O)Nc1cccc(Cl)c1; CC(C)(C)[CH]C(=O)Nc1cccc(Cl)c1 + [H]; 395.6
- acetoxy: CC(=O)Oc1cccc(NC(=O)CC(C)(C)C)c1; CC(=O)Oc1cccc(NC(=O)[CH]C(C)(C)C)c1 + [H]; 395.7
- aminomethyl: CC(C)(C)CC(=O)Nc1cccc(CN)c1; CC(C)(C)[CH]C(=O)Nc1cccc(CN)c1 + [H]; 396.5